## Conformers (calculated, gas phase, atoms numbered as in the SMILES, hydrogens last, machine-learned potential, ±0.4 kJ/mol)

### CP(C)CSSC[SiH3]

conformer	shape	relative energy (kJ/mol)
1	C1-P2-C4-S5 76°; P2-C4-S5-S6 75°; C4-S5-S6-C7 -89°; S5-S6-C7-Si8 -42°	0.00
2	C1-P2-C4-S5 -72°; P2-C4-S5-S6 -73°; C4-S5-S6-C7 91°; S5-S6-C7-Si8 177°	0.77
3	C1-P2-C4-S5 47°; P2-C4-S5-S6 -93°; C4-S5-S6-C7 -87°; S5-S6-C7-Si8 -177°	3.54
4	C1-P2-C4-S5 -51°; P2-C4-S5-S6 -179°; C4-S5-S6-C7 84°; S5-S6-C7-Si8 178°	3.75
5	C1-P2-C4-S5 50°; P2-C4-S5-S6 -178°; C4-S5-S6-C7 -86°; S5-S6-C7-Si8 -76°	4.97

### CP(C)CSSCc1ccc(N)cc1

conformer	shape	relative energy (kJ/mol)
1	C1-P2-C4-S5 177°; P2-C4-S5-S6 175°; C4-S5-S6-C7 89°; S5-S6-C7-C8 -57°; S6-C7-C8-C9 103°	0.00
2	C1-P2-C4-S5 -174°; P2-C4-S5-S6 -50°; C4-S5-S6-C7 -82°; S5-S6-C7-C8 60°; S6-C7-C8-C9 -111°	0.73
3	C1-P2-C4-S5 -178°; P2-C4-S5-S6 -161°; C4-S5-S6-C7 88°; S5-S6-C7-C8 -57°; S6-C7-C8-C9 -78°	0.94
4	C1-P2-C4-S5 -53°; P2-C4-S5-S6 -93°; C4-S5-S6-C7 -89°; S5-S6-C7-C8 60°; S6-C7-C8-C9 -100°	1.27
5	C1-P2-C4-S5 73°; P2-C4-S5-S6 -97°; C4-S5-S6-C7 -87°; S5-S6-C7-C8 61°; S6-C7-C8-C9 75°	4.41

### CP(C)CSSCc1cccs1

conformer	shape	relative energy (kJ/mol)
1	C1-P2-C4-S5 -52°; P2-C4-S5-S6 -94°; C4-S5-S6-C7 -90°; S5-S6-C7-C8 59°; S6-C7-C8-C9 -99°	0.00
2	C1-P2-C4-S5 -52°; P2-C4-S5-S6 -178°; C4-S5-S6-C7 -89°; S5-S6-C7-C8 60°; S6-C7-C8-C9 74°	0.53
3	C1-P2-C4-S5 -178°; P2-C4-S5-S6 -62°; C4-S5-S6-C7 -88°; S5-S6-C7-C8 60°; S6-C7-C8-C9 -105°	1.23
4	C1-P2-C4-S5 -173°; P2-C4-S5-S6 -76°; C4-S5-S6-C7 87°; S5-S6-C7-C8 46°; S6-C7-C8-C9 -124°	1.49
5	C1-P2-C4-S5 179°; P2-C4-S5-S6 176°; C4-S5-S6-C7 89°; S5-S6-C7-C8 -61°; S6-C7-C8-C9 -73°	3.36

### CS(=O)(=O)CSSCC(F)F

conformer	shape	relative energy (kJ/mol)
1	C1-S2-C5-S6 51°; S2-C5-S6-S7 84°; C5-S6-S7-C8 -91°; S6-S7-C8-C9 -69°; S7-C8-C9-F10 -168°	0.00
2	C1-S2-C5-S6 177°; S2-C5-S6-S7 95°; C5-S6-S7-C8 -92°; S6-S7-C8-C9 -66°; S7-C8-C9-F10 -63°	4.02
3	C1-S2-C5-S6 -60°; S2-C5-S6-S7 96°; C5-S6-S7-C8 93°; S6-S7-C8-C9 -89°; S7-C8-C9-F10 68°	7.70
4	C1-S2-C5-S6 -65°; S2-C5-S6-S7 -106°; C5-S6-S7-C8 77°; S6-S7-C8-C9 -113°; S7-C8-C9-F10 52°	8.22
5	C1-S2-C5-S6 61°; S2-C5-S6-S7 -95°; C5-S6-S7-C8 -93°; S6-S7-C8-C9 92°; S7-C8-C9-F10 57°	8.40

### CS(=O)(=O)CSSCc1ccco1

conformer	shape	relative energy (kJ/mol)
1	C1-S2-C5-S6 61°; S2-C5-S6-S7 -95°; C5-S6-S7-C8 -86°; S6-S7-C8-C9 58°; S7-C8-C9-C10 -106°	0.00
2	C1-S2-C5-S6 -53°; S2-C5-S6-S7 -82°; C5-S6-S7-C8 95°; S6-S7-C8-C9 53°; S7-C8-C9-C10 76°	2.78
3	C1-S2-C5-S6 -176°; S2-C5-S6-S7 -95°; C5-S6-S7-C8 90°; S6-S7-C8-C9 51°; S7-C8-C9-C10 -100°	3.25
4	C1-S2-C5-S6 69°; S2-C5-S6-S7 -172°; C5-S6-S7-C8 88°; S6-S7-C8-C9 -59°; S7-C8-C9-C10 110°	5.22
5	C1-S2-C5-S6 -61°; S2-C5-S6-S7 98°; C5-S6-S7-C8 84°; S6-S7-C8-C9 -64°; S7-C8-C9-C10 -82°	5.57

### C[S@](=O)CSSCC(=O)O

conformer	shape	relative energy (kJ/mol)
1	C1-S2-C4-S5 164°; S2-C4-S5-S6 -107°; C4-S5-S6-C7 76°; S5-S6-C7-C8 -90°; S6-C7-C8-O9 4°	0.00
2	C1-S2-C4-S5 58°; S2-C4-S5-S6 94°; C4-S5-S6-C7 -91°; S5-S6-C7-C8 179°; S6-C7-C8-O9 -3°	2.74
3	C1-S2-C4-S5 -143°; S2-C4-S5-S6 -108°; C4-S5-S6-C7 95°; S5-S6-C7-C8 -49°; S6-C7-C8-O9 102°; hydrogen bond O10-H···O3 1.77 Å	5.89
4	C1-S2-C4-S5 -177°; S2-C4-S5-S6 -90°; C4-S5-S6-C7 90°; S5-S6-C7-C8 66°; S6-C7-C8-O9 -94°	7.18
5	C1-S2-C4-S5 -67°; S2-C4-S5-S6 -76°; C4-S5-S6-C7 87°; S5-S6-C7-C8 60°; S6-C7-C8-O9 71°	8.53